## Geometry (calculated, isolated molecules, Å, at the energy minimum)

19
C6H7F3N2O
C -0.89 -2.35 0.60
H 0.62 0.76 -2.06
H 0.69 -0.90 -1.43
C -0.69 0.16 0.64
H 2.15 1.65 0.64
N 0.61 3.82 -1.04
F 0.38 -2.58 0.22
C 0.97 0.12 -1.25
C -1.41 -1.04 0.05
H 2.06 0.16 -1.22
H -1.37 -1.09 -1.03
F -1.62 -3.37 0.14
C 0.81 2.94 -0.32
F -0.92 -2.39 1.93
N 0.46 0.59 0.03
O -1.14 0.71 1.63
C 1.07 1.79 0.56
H 0.65 1.98 1.54
H -2.44 -0.96 0.37

Structure: CN(CC#N)C(=O)CC(F)(F)F

29
C8H10BrClF3NO3S2
Br -0.29 4.03 0.11
F -2.73 -0.80 0.91
H 1.97 3.15 -0.28
O -0.57 0.14 3.21
C -2.68 0.52 0.77
H 0.37 -3.04 1.46
H 2.08 -4.09 -0.09
Cl -0.72 1.12 -3.75
C 2.11 -3.14 -0.62
F -3.43 1.07 1.71
H 1.46 -3.20 -1.50
H 3.13 -2.93 -0.95
N -0.16 -1.04 2.61
C -0.28 0.27 0.48
C -0.05 -0.98 1.34
H -0.58 -0.10 4.14
C 1.02 2.64 -0.37
H -0.27 -2.54 -0.12
C -0.47 1.42 -2.01
C 0.41 -2.26 0.70
O 1.72 -2.07 0.22
S -0.41 -0.23 -1.27
H 1.65 1.61 -2.13
O -1.43 1.03 0.90
S 1.16 1.32 0.83
H 0.75 3.11 -2.43
C 0.80 2.21 -1.81
F -3.22 0.82 -0.41
H -1.35 1.96 -1.65

Structure: COC/C(=N/O)[C@]1(OC(F)(F)F)S[C@H](Cl)C[C@@H](Br)S1

29
C8H10BrClF3NO3S2
Cl -0.97 1.26 -3.36
H 3.13 1.42 -1.40
H -1.48 -1.51 -2.49
Br 0.26 -3.88 -1.79
O 2.31 0.03 -0.18
O -1.71 -0.31 1.87
F -3.54 -1.15 0.88
C 0.44 0.41 1.31
S -0.64 -2.02 0.32
S -1.51 0.78 -0.63
O -0.80 2.14 2.03
C -3.06 -0.28 1.75
N 0.44 1.54 1.93
F -3.54 -0.57 2.95
C 1.80 -0.19 1.13
C 2.75 1.36 -0.38
F -3.51 0.93 1.41
C -0.45 -1.19 -2.34
H -0.59 2.95 2.50
H 0.10 -1.33 -3.28
H 0.61 0.60 -1.77
C 0.23 -2.01 -1.27
C -0.41 0.28 -1.98
H 1.27 -1.73 -1.14
C -0.82 -0.24 0.74
H 2.47 0.27 1.87
H 1.77 -1.26 1.28
H 1.93 2.08 -0.26
H 3.54 1.61 0.33

Structure: COC/C(=N/O)[C@]1(OC(F)(F)F)S[C@@H](Br)C[C@@H](Cl)S1